## Bond lengths and angles, computed (isolated molecules, atoms numbered as in the SMILES, hydrogens last)

### CS[C@]1(/C(=N/C2CCCC2)N(C)C)CCS[C@@H]2CCSCC[C@H]21

| bond | length (Å) |
| --- | --- |
| C1-S2 | 1.802 |
| S2-C3 | 1.854 |
| C3-C4 | 1.527 |
| C4=N5 | 1.269 |
| N5-C6 | 1.454 |
| C6-C7 | 1.536 |
| C7-C8 | 1.525 |
| C8-C9 | 1.528 |
| C9-C10 | 1.539 |
| C4-N11 | 1.438 |
| N11-C12 | 1.453 |
| N11-C13 | 1.454 |
| C3-C14 | 1.530 |
| C14-C15 | 1.519 |
| C15-S16 | 1.797 |
| S16-C17 | 1.821 |
| C17-C18 | 1.535 |
| C18-C19 | 1.526 |
| C19-S20 | 1.807 |
| S20-C21 | 1.815 |
| C21-C22 | 1.519 |
| C22-C23 | 1.546 |
| C23-C3 | 1.557 |
| C10-C6 | 1.552 |
| C23-C17 | 1.540 |

| angle | value (degrees) |
| --- | --- |
| C1-S2-C3 | 105.8 |
| S2-C3-C4 | 109.4 |
| S2-C3-C14 | 109.4 |
| S2-C3-C23 | 102.7 |
| C4-C3-C14 | 108.4 |
| C4-C3-C23 | 114.3 |
| C14-C3-C23 | 112.5 |
| C3-C4-N5 | 118.5 |
| C3-C4-N11 | 114.0 |
| N5-C4-N11 | 127.4 |
| C4-N5-C6 | 122.4 |
| N5-C6-C7 | 107.8 |
| N5-C6-C10 | 108.8 |
| C7-C6-C10 | 104.7 |

### CS[C@]1(/C(=N/C2CCCC2)N(C)C)CCS[C@@H]2CCSCC[C@@H]21

| bond | length (Å) |
| --- | --- |
| C1-S2 | 1.800 |
| S2-C3 | 1.856 |
| C3-C4 | 1.538 |
| C4=N5 | 1.280 |
| N5-C6 | 1.445 |
| C6-C7 | 1.534 |
| C7-C8 | 1.542 |
| C8-C9 | 1.547 |
| C9-C10 | 1.528 |
| C4-N11 | 1.399 |
| N11-C12 | 1.448 |
| N11-C13 | 1.445 |
| C3-C14 | 1.534 |
| C14-C15 | 1.531 |
| C15-S16 | 1.814 |
| S16-C17 | 1.809 |
| C17-C18 | 1.534 |
| C18-C19 | 1.524 |
| C19-S20 | 1.804 |
| S20-C21 | 1.829 |
| C21-C22 | 1.524 |
| C22-C23 | 1.537 |
| C23-C3 | 1.572 |
| C10-C6 | 1.529 |
| C23-C17 | 1.551 |

| angle | value (degrees) |
| --- | --- |
| C1-S2-C3 | 102.4 |
| S2-C3-C4 | 108.2 |
| S2-C3-C14 | 106.2 |
| S2-C3-C23 | 109.4 |
| C4-C3-C14 | 109.9 |
| C4-C3-C23 | 111.8 |
| C14-C3-C23 | 111.1 |
| C3-C4-N5 | 116.0 |
| C3-C4-N11 | 120.3 |
| N5-C4-N11 | 123.7 |
| C4-N5-C6 | 121.7 |
| N5-C6-C7 | 110.4 |
| N5-C6-C10 | 113.2 |
| C7-C6-C10 | 101.8 |

### CS[C@]1(/C(=N/O)C(N)=O)C[C@H]2CN[C@H]2CN1C=O

| bond | length (Å) |
| --- | --- |
| C1-S2 | 1.800 |
| S2-C3 | 1.826 |
| C3-C4 | 1.516 |
| C4=N5 | 1.274 |
| N5-O6 | 1.400 |
| C4-C7 | 1.519 |
| C7-N8 | 1.343 |
| C7=O9 | 1.220 |
| C3-C10 | 1.548 |
| C10-C11 | 1.522 |
| C11-C12 | 1.545 |
| C12-N13 | 1.485 |
| N13-C14 | 1.475 |
| C14-C15 | 1.517 |
| C15-N16 | 1.461 |
| N16-C17 | 1.352 |
| C17=O18 | 1.220 |
| N16-C3 | 1.476 |
| C14-C11 | 1.543 |

| angle | value (degrees) |
| --- | --- |
| C1-S2-C3 | 106.3 |
| S2-C3-C4 | 114.5 |
| S2-C3-C10 | 103.5 |
| S2-C3-N16 | 113.4 |
| C4-C3-C10 | 107.9 |
| C4-C3-N16 | 109.0 |
| C10-C3-N16 | 108.2 |
| C3-C4-N5 | 119.0 |
| C3-C4-C7 | 117.1 |
| N5-C4-C7 | 123.4 |
| C4-N5-O6 | 111.7 |
| C4-C7-N8 | 115.5 |
| C4-C7-O9 | 120.1 |
| N8-C7-O9 | 124.4 |

### CS[C@]1(/C(=N/O)C(N)=O)C[C@@H]2CN[C@H]2CN1C=O

| bond | length (Å) |
| --- | --- |
| C1-S2 | 1.803 |
| S2-C3 | 1.826 |
| C3-C4 | 1.526 |
| C4=N5 | 1.278 |
| N5-O6 | 1.405 |
| C4-C7 | 1.518 |
| C7-N8 | 1.358 |
| C7=O9 | 1.214 |
| C3-C10 | 1.561 |
| C10-C11 | 1.504 |
| C11-C12 | 1.539 |
| C12-N13 | 1.502 |
| N13-C14 | 1.479 |
| C14-C15 | 1.507 |
| C15-N16 | 1.481 |
| N16-C17 | 1.366 |
| C17=O18 | 1.217 |
| N16-C3 | 1.477 |
| C14-C11 | 1.515 |

| angle | value (degrees) |
| --- | --- |
| C1-S2-C3 | 103.0 |
| S2-C3-C4 | 105.2 |
| S2-C3-C10 | 103.5 |
| S2-C3-N16 | 114.7 |
| C4-C3-C10 | 113.0 |
| C4-C3-N16 | 109.5 |
| C10-C3-N16 | 110.7 |
| C3-C4-N5 | 116.8 |
| C3-C4-C7 | 119.4 |
| N5-C4-C7 | 123.8 |
| C4-N5-O6 | 112.8 |
| C4-C7-N8 | 115.2 |
| C4-C7-O9 | 121.0 |
| N8-C7-O9 | 123.7 |

### CS[C@]1(/C(=N/O)C(N)=O)C[C@@H]2CN[C@@H]2CN1C=O

| bond | length (Å) |
| --- | --- |
| C1-S2 | 1.805 |
| S2-C3 | 1.844 |
| C3-C4 | 1.528 |
| C4=N5 | 1.274 |
| N5-O6 | 1.399 |
| C4-C7 | 1.512 |
| C7-N8 | 1.342 |
| C7=O9 | 1.220 |
| C3-C10 | 1.541 |
| C10-C11 | 1.518 |
| C11-C12 | 1.542 |
| C12-N13 | 1.484 |
| N13-C14 | 1.479 |
| C14-C15 | 1.522 |
| C15-N16 | 1.455 |
| N16-C17 | 1.351 |
| C17=O18 | 1.220 |
| N16-C3 | 1.463 |
| C14-C11 | 1.544 |

| angle | value (degrees) |
| --- | --- |
| C1-S2-C3 | 103.5 |
| S2-C3-C4 | 112.1 |
| S2-C3-C10 | 110.2 |
| S2-C3-N16 | 105.4 |
| C4-C3-C10 | 110.5 |
| C4-C3-N16 | 109.2 |
| C10-C3-N16 | 109.3 |
| C3-C4-N5 | 117.0 |
| C3-C4-C7 | 119.9 |
| N5-C4-C7 | 123.0 |
| C4-N5-O6 | 111.6 |
| C4-C7-N8 | 114.3 |
| C4-C7-O9 | 119.9 |
| N8-C7-O9 | 125.8 |